**Torsional energies (computed, isolated molecules, the rest relaxed at each angle, atoms numbered as in the SMILES, hydrogens last, ±0.4 kJ/mol)**

O=CC/C=C/[SiH3]:

O1-C2-C3-C4 angle (degrees),relative energy (kJ/mol)
0,0
30,2
60,4
90,2
120,0
150,2
180,5
210,2
240,0
270,2
300,4
330,2

O=C1C[C@@H](C(F)F)CO1:

C3-C4-C5-F6 angle (degrees),relative energy (kJ/mol)
0,19
30,7
60,0
90,10
120,17
150,6
180,0
210,10
240,17
270,8
300,1
330,11

C#CCC(=N)C(=C)C:

C3-C4-C6-C7 angle (degrees),relative energy (kJ/mol)
0,0
30,5
60,15
90,22
120,17
150,11
180,14
210,11
240,17
270,22
300,15
330,5

S[C@H]1CC[C@@H](c2ccncc2)CC1:

C4-C5-C6-C7 angle (degrees),relative energy (kJ/mol)
0,3
30,0
60,1
90,2
120,4
150,7
180,3
210,0
240,1
270,2
300,4
330,7